Electron affinities of radicals (computed, gas phase, 298.15 K, ±2 kJ/mol)

radical,anion,electron affinity (kJ/mol)
CC(C)CNC[S],CC(C)CNC[S-],208
CC(C)CN[CH]S(C)(=O)=O,CC(C)CN[CH-]S(C)(=O)=O,135
[CH2]S(=O)(=O)CNCC(C)C,[CH2-]S(=O)(=O)CNCC(C)C,233
CC(C)C[N]Cc1ccccc1,CC(C)C[N-]Cc1ccccc1,104
CCC[N]C,CCC[N-]C,67
CCC[N]CC,CCC[N-]CC,77